**Bonds broken and formed, computed (isolated molecules, 298.15 K, bond dissociation enthalpies in kJ/mol, machine-learned potential, ±1.9 kJ/mol)**

COC1COOC1 + hydrogen fluoride (F) -> FC1COOC1 + methanol (CO); broken C-O in COC1COOC1 360, F-H in hydrogen fluoride (F) 570; formed C-F in FC1COOC1 473, O-H in methanol (CO) 438; ΔH 930 - 911 = 19 kJ/mol